Calculated positions (Å), displacements from the relaxed shape (Å), forces (eV/Å, ±0.009) and work on the way back, half of force times distance (eV), distorted molecules. Atoms in the order of the SMILES, hydrogens last

C=CO[C@@H](/C=C\C(C)=O)c1ccccc1:

C1: at (1.44, -2.35, 2.02); moved by (0.00, 0.00, 0.00); force (0.00, -0.01, 0.01); work (0.00)
C2: at (0.13, -2.54, 1.87); moved by (0.00, 0.00, 0.00); force (0.02, -0.03, 0.00); work (0.00)
O3: at (-0.76, -1.75, 1.22); moved by (0.00, 0.00, 0.00); force (0.15, 0.05, -0.29); work (0.00)
C4: at (-0.24, -0.59, 0.58); moved by (0.00, 0.00, 0.00); force (0.06, 0.81, 1.09); work (0.00)
C5: at (0.50, -0.92, -0.64); moved by (0.05, 0.08, 0.05); force (-3.76, -4.45, -1.72); work (0.31)
C6: at (1.56, -0.49, -1.24); moved by (0.00, 0.00, 0.00); force (2.38, 1.60, -0.53); work (0.00)
C7: at (2.40, 0.58, -0.65); moved by (0.00, 0.00, 0.00); force (0.34, 0.17, -0.16); work (0.00)
C8: at (3.72, 0.82, -1.35); moved by (0.00, 0.00, 0.00); force (0.02, 0.05, 0.07); work (0.00)
O9: at (2.07, 1.23, 0.32); moved by (0.00, 0.00, 0.00); force (-0.02, -0.04, -0.02); work (0.00)
C10: at (-1.40, 0.31, 0.24); moved by (0.00, 0.00, 0.00); force (-0.01, 0.01, -0.04); work (0.00)
C11: at (-2.62, -0.22, -0.18); moved by (0.00, 0.00, 0.00); force (0.02, -0.03, 0.01); work (0.00)
C12: at (-3.66, 0.62, -0.53); moved by (0.00, 0.00, 0.00); force (0.00, 0.02, 0.00); work (0.00)
C13: at (-3.50, 2.00, -0.47); moved by (0.00, 0.00, 0.00); force (0.04, -0.01, 0.01); work (0.00)
C14: at (-2.28, 2.54, -0.06); moved by (0.00, 0.00, 0.00); force (0.00, -0.02, 0.00); work (0.00)
C15: at (-1.23, 1.69, 0.30); moved by (0.00, 0.00, 0.00); force (-0.04, 0.02, -0.02); work (0.00)
H16: at (1.98, -1.51, 1.60); moved by (0.00, 0.00, 0.00); force (0.00, 0.00, 0.00); work (0.00)
H17: at (2.00, -3.07, 2.59); moved by (0.00, 0.00, 0.00); force (-0.01, 0.01, -0.01); work (0.00)
H18: at (-0.37, -3.39, 2.31); moved by (0.00, 0.00, 0.00); force (0.00, 0.01, 0.00); work (0.00)
H19: at (0.44, -0.07, 1.25); moved by (0.00, 0.00, 0.00); force (-0.17, 0.10, 0.32); work (0.00)
H20: at (-0.06, -1.80, -1.21); moved by (0.00, 0.00, 0.00); force (1.12, 1.81, 1.22); work (0.00)
H21: at (1.91, -0.91, -2.18); moved by (0.00, 0.00, 0.00); force (-0.17, -0.09, 0.09); work (0.00)
H22: at (4.31, -0.10, -1.37); moved by (0.00, 0.00, 0.00); force (0.01, -0.02, 0.00); work (0.00)
H23: at (4.27, 1.60, -0.83); moved by (0.00, 0.00, 0.00); force (0.02, 0.01, -0.01); work (0.00)
H24: at (3.54, 1.11, -2.38); moved by (0.00, 0.00, 0.00); force (-0.01, 0.00, -0.03); work (0.00)
H25: at (-2.75, -1.29, -0.21); moved by (0.00, 0.00, 0.00); force (0.00, 0.01, 0.00); work (0.00)
H26: at (-4.61, 0.20, -0.84); moved by (0.00, 0.00, 0.00); force (-0.01, 0.00, 0.00); work (0.00)
H27: at (-4.31, 2.66, -0.74); moved by (0.00, 0.00, 0.00); force (-0.02, 0.01, -0.01); work (0.00)
H28: at (-2.15, 3.61, 0.00); moved by (0.00, 0.00, 0.00); force (0.00, -0.01, 0.00); work (0.00)
H29: at (-0.28, 2.10, 0.61); moved by (0.00, 0.00, 0.00); force (0.02, 0.00, 0.01); work (0.00)

Sum of the work: 0.31 eV. Energy above the relaxed shape: 0.34 eV

N#C/C=C\C=N\Br:

N1: at (-1.24, 0.40, -2.63); moved by (-0.02, -0.02, -0.02); force (0.01, -0.49, 0.81); work (0.00)
C2: at (-1.22, -0.16, -1.61); moved by (-0.02, -0.03, -0.02); force (0.02, 0.17, -0.06); work (0.00)
C3: at (-1.20, -0.83, -0.32); moved by (0.00, -0.02, 0.01); force (1.32, 1.39, -0.52); work (0.02)
C4: at (-0.28, -0.58, 0.63); moved by (0.00, -0.01, 0.02); force (0.65, 0.55, -0.02); work (0.00)
C5: at (0.83, 0.41, 0.50); moved by (0.04, 0.00, 0.04); force (-3.65, 0.02, -6.62); work (0.21)
N6: at (1.60, 0.52, 1.43); moved by (0.00, -0.03, -0.01); force (3.40, 1.00, 3.52); work (0.03)
Br7: at (2.98, 1.81, 1.12); moved by (0.05, -0.02, -0.01); force (-0.30, -0.33, 0.11); work (0.00)
H8: at (-1.94, -1.52, -0.11); moved by (0.03, 0.03, 0.07); force (-1.29, -1.14, 0.05); work (0.03)
H9: at (-0.30, -1.13, 1.57); moved by (0.01, -0.02, 0.02); force (-0.13, 0.04, -0.10); work (0.00)
H10: at (0.88, 0.97, -0.59); moved by (0.02, 0.00, -0.12); force (-0.03, -1.22, 2.83); work (0.17)

Sum of the work: 0.47 eV. Energy above the relaxed shape: 0.52 eV

C=C[C@@H](N/C=C\C)[Si](C)(C)C:

C1: at (1.23, -2.12, 0.83); moved by (-0.02, 0.03, 0.09); force (-3.21, -7.54, -2.58); work (0.20)
C2: at (1.48, -0.92, 0.87); moved by (-0.09, -0.07, 0.07); force (6.71, 8.73, 3.34); work (0.49)
C3: at (0.97, 0.21, 0.04); moved by (0.05, -0.03, 0.04); force (5.42, 4.07, 5.38); work (-0.18)
N4: at (0.19, -0.13, -0.86); moved by (0.15, 0.08, 0.21); force (-12.23, -5.91, -12.92); work (2.51)
C5: at (0.49, -0.78, -2.33); moved by (-0.11, 0.09, -0.17); force (11.09, 13.69, 11.53); work (0.97)
C6: at (0.07, -1.69, -2.90); moved by (0.08, 0.10, 0.01); force (-10.43, -14.04, -9.08); work (1.16)
C7: at (-1.55, -2.29, -2.64); moved by (-0.16, 0.01, 0.00); force (7.70, -4.33, 3.12); work (0.64)
Si8: at (-0.31, 1.49, 1.26); moved by (-0.24, 0.06, 0.14); force (4.84, -6.78, 0.93); work (0.72)
C9: at (-1.80, 0.55, 1.53); moved by (-0.14, -0.02, -0.07); force (-0.66, 3.91, 4.29); work (0.14)
C10: at (-0.40, 2.79, 0.31); moved by (0.03, -0.19, 0.16); force (-1.96, 9.05, -9.24); work (1.63)
C11: at (0.74, 1.76, 2.66); moved by (-0.19, -0.06, 0.02); force (5.49, 0.68, -0.39); work (0.55)
H12: at (0.52, -2.29, -0.09); moved by (0.02, 0.23, -0.15); force (0.95, -0.89, 1.86); work (0.23)
H13: at (1.67, -2.94, 1.43); moved by (-0.09, -0.07, 0.06); force (-0.54, 0.74, -0.60); work (0.02)
H14: at (2.39, -0.56, 1.60); moved by (0.04, -0.03, 0.12); force (-2.36, -0.71, -1.40); work (0.12)
H15: at (1.81, 0.88, -0.64); moved by (0.11, 0.03, -0.19); force (-1.35, -1.43, 2.79); work (0.36)
H16: at (-0.82, -0.66, -0.80); moved by (-0.01, -0.02, -0.06); force (3.08, 2.04, 1.28); work (0.07)
H17: at (1.59, -0.50, -2.55); moved by (-0.02, 0.04, -0.16); force (-1.70, 0.17, 0.21); work (0.00)
H18: at (0.51, -2.14, -3.83); moved by (-0.02, 0.02, -0.06); force (-0.32, 0.72, 0.99); work (0.02)
H19: at (-1.68, -3.19, -3.20); moved by (-0.13, 0.08, -0.08); force (0.36, -0.54, -0.25); work (0.03)
H20: at (-2.16, -1.66, -3.02); moved by (0.00, -0.04, -0.01); force (-4.56, 4.95, -1.89); work (0.09)
H21: at (-1.60, -2.60, -1.56); moved by (-0.03, -0.16, 0.01); force (-0.51, 0.82, -1.04); work (0.06)
H22: at (-2.37, 1.19, 2.36); moved by (-0.18, 0.04, 0.01); force (0.72, -1.42, -1.99); work (0.10)
H23: at (-1.41, -0.26, 2.03); moved by (0.05, 0.16, 0.02); force (0.15, -2.71, 0.63); work (0.21)
H24: at (-2.23, 0.55, 0.62); moved by (0.10, 0.09, -0.12); force (-2.10, -0.91, -2.59); work (-0.01)
H25: at (-1.02, 3.64, 0.72); moved by (0.04, -0.02, -0.01); force (-0.10, -0.86, -0.27); work (-0.01)
H26: at (-0.95, 2.55, -0.88); moved by (0.00, -0.20, -0.10); force (1.06, 0.31, 3.68); work (0.21)
H27: at (0.40, 3.47, -0.19); moved by (-0.09, -0.05, -0.10); force (-0.46, -1.81, 1.50); work (0.01)
H28: at (1.94, 2.24, 2.37); moved by (0.03, 0.01, -0.01); force (-3.53, -1.31, 0.09); work (0.06)
H29: at (1.12, 0.91, 3.22); moved by (0.03, -0.03, -0.04); force (-0.74, -0.04, 0.52); work (0.02)
H30: at (0.40, 2.58, 3.19); moved by (-0.02, 0.01, -0.06); force (-0.81, 1.34, 2.08); work (0.05)

Sum of the work: 10.48 eV. Energy above the relaxed shape: 10.82 eV

CC#C[C@@H](CC=O)C[S@@](C)=O:

C1: at (1.71, -2.62, 2.49); moved by (0.00, -0.01, 0.00); force (0.11, -2.70, 1.09); work (-0.01)
C2: at (1.31, -1.47, 1.81); moved by (0.02, -0.07, 0.02); force (-2.82, 7.75, -4.54); work (0.34)
C3: at (0.94, -0.40, 1.20); moved by (0.01, 0.00, -0.02); force (1.82, -5.03, 2.95); work (0.02)
C4: at (0.52, 0.82, 0.46); moved by (0.02, 0.03, -0.02); force (-0.23, -0.36, 0.84); work (0.02)
C5: at (1.45, 1.07, -0.69); moved by (0.00, 0.00, 0.00); force (-0.26, -0.67, -0.91); work (0.00)
C6: at (1.13, 2.34, -1.42); moved by (-0.01, 0.00, 0.00); force (1.34, -0.80, -1.37); work (0.01)
O7: at (0.40, 3.17, -0.98); moved by (0.00, -0.03, 0.03); force (-0.88, 1.14, 0.34); work (0.01)
C8: at (-0.96, 0.69, 0.06); moved by (0.02, 0.03, -0.01); force (0.03, -1.38, 0.40); work (0.02)
S9: at (-1.25, -0.64, -1.16); moved by (0.00, 0.00, 0.00); force (0.47, 0.25, -0.55); work (0.00)
C10: at (-3.01, -0.43, -1.23); moved by (0.03, 0.00, -0.01); force (-1.00, 0.60, -0.40); work (0.01)
O11: at (-0.72, -0.13, -2.47); moved by (0.01, -0.01, -0.02); force (-0.18, -0.21, 0.53); work (0.01)
H12: at (0.95, -3.46, 2.36); moved by (-0.03, -0.05, 0.00); force (1.04, 0.94, 0.25); work (0.04)
H13: at (1.84, -2.39, 3.55); moved by (0.02, 0.03, -0.01); force (-0.15, -0.24, 0.12); work (0.01)
H14: at (2.68, -2.94, 2.12); moved by (0.01, 0.02, 0.01); force (-0.09, -0.28, -0.04); work (0.00)
H15: at (0.59, 1.69, 1.13); moved by (0.05, 0.04, -0.02); force (-0.16, -0.25, -0.05); work (0.01)
H16: at (1.43, 0.22, -1.40); moved by (-0.02, -0.03, 0.01); force (0.22, 0.65, 0.35); work (0.01)
H17: at (2.46, 1.19, -0.31); moved by (-0.01, 0.04, 0.00); force (0.54, -0.11, 0.07); work (0.00)
H18: at (1.68, 2.48, -2.41); moved by (0.00, 0.01, -0.03); force (-0.52, -0.07, 0.82); work (0.01)
H19: at (-1.56, 0.39, 0.92); moved by (0.02, -0.02, -0.02); force (0.14, 0.30, -0.14); work (0.00)
H20: at (-1.33, 1.56, -0.41); moved by (0.00, -0.03, -0.03); force (-0.35, 0.99, -0.28); work (0.01)
H21: at (-3.28, 0.63, -1.45); moved by (-0.02, 0.02, 0.01); force (0.36, -0.67, 0.10); work (0.01)
H22: at (-3.42, -1.07, -2.03); moved by (-0.02, 0.01, -0.02); force (0.42, 0.20, 0.21); work (0.01)
H23: at (-3.49, -0.73, -0.30); moved by (-0.02, -0.02, -0.03); force (0.14, -0.05, 0.21); work (0.00)

Sum of the work: 0.54 eV. Energy above the relaxed shape: 0.58 eV

C#CCC[C@@H](Br)c1ccc(C)cc1:

C1: at (-2.16, -1.50, 3.07); moved by (0.00, 0.01, -0.01); force (-2.15, -5.85, 2.51); work (0.04)
C2: at (-1.83, -0.42, 2.74); moved by (0.00, 0.02, 0.10); force (1.17, 3.53, -2.21); work (0.08)
C3: at (-1.44, 0.81, 2.09); moved by (0.00, -0.05, 0.01); force (-0.71, 1.84, -0.52); work (0.05)
C4: at (-2.19, 1.20, 0.69); moved by (0.01, 0.02, -0.09); force (-0.97, -1.86, 4.45); work (0.22)
C5: at (-2.00, 0.16, -0.29); moved by (-0.05, 0.03, 0.00); force (2.52, -1.03, -2.34); work (0.08)
Br6: at (-3.04, 0.59, -1.91); moved by (-0.01, -0.01, -0.04); force (0.06, -0.03, 0.05); work (0.00)
C7: at (-0.48, 0.01, -0.65); moved by (0.03, 0.03, 0.02); force (-1.81, -1.30, -0.22); work (0.05)
C8: at (0.17, -1.23, -0.47); moved by (0.02, -0.01, -0.05); force (-2.19, 0.74, 1.52); work (0.06)
C9: at (1.50, -1.35, -0.65); moved by (-0.01, 0.00, 0.05); force (2.49, -0.96, -1.47); work (0.05)
C10: at (2.25, -0.28, -1.25); moved by (0.01, 0.01, -0.02); force (-0.09, -3.30, 1.40); work (0.03)
C11: at (3.69, -0.43, -1.49); moved by (-0.01, 0.01, 0.07); force (-1.05, 4.08, -5.58); work (0.17)
C12: at (1.53, 0.79, -1.54); moved by (-0.04, -0.12, -0.07); force (1.58, 6.98, -1.65); work (0.39)
C13: at (0.21, 1.03, -1.23); moved by (-0.01, -0.02, -0.03); force (-0.50, -0.36, 0.35); work (0.00)
H14: at (-2.54, -2.47, 3.51); moved by (-0.09, -0.02, 0.03); force (0.88, 2.01, -0.98); work (0.07)
H15: at (-0.37, 0.86, 1.90); moved by (0.00, 0.00, 0.02); force (0.29, -0.29, 0.02); work (0.00)
H16: at (-1.65, 1.65, 2.78); moved by (-0.01, 0.01, -0.03); force (0.09, -0.37, -0.40); work (0.00)
H17: at (-1.87, 2.14, 0.42); moved by (0.01, -0.01, 0.00); force (0.86, 2.13, -0.81); work (0.01)
H18: at (-3.24, 1.24, 0.96); moved by (0.03, 0.01, -0.02); force (-0.33, 0.29, -0.09); work (0.00)
H19: at (-2.36, -0.80, -0.01); moved by (-0.01, 0.03, -0.03); force (-0.42, -0.52, 0.44); work (0.01)
H20: at (-0.42, -2.00, 0.03); moved by (-0.02, 0.05, 0.03); force (0.20, -0.25, -0.29); work (0.01)
H21: at (1.99, -2.33, -0.53); moved by (-0.01, -0.04, -0.03); force (-0.34, 0.83, 0.26); work (0.02)
H22: at (4.26, 0.49, -1.33); moved by (0.02, 0.02, 0.01); force (-0.05, -0.09, 0.54); work (0.00)
H23: at (3.92, -0.61, -2.64); moved by (0.09, 0.06, -0.02); force (-0.72, 0.31, 1.89); work (0.04)
H24: at (4.06, -1.21, -1.07); moved by (-0.09, 0.05, -0.08); force (2.35, -4.40, 2.98); work (0.33)
H25: at (2.14, 1.80, -1.91); moved by (0.02, 0.05, -0.03); force (-1.49, -2.73, 0.57); work (0.09)
H26: at (-0.33, 1.94, -1.38); moved by (-0.05, -0.05, 0.03); force (0.32, 0.58, -0.40); work (0.03)

Sum of the work: 1.84 eV. Energy above the relaxed shape: 1.91 eV